Computed bond dissociation enthalpy by substituent (gas phase, 298.15 K, ±2 kJ/mol):

substituent	molecule	product	bond dissociation enthalpy (kJ/mol)
hydroxymethyl	N#CC(CO)NC(=O)c1ccccc1	N#C[C](CO)NC(=O)c1ccccc1 + [H]	357
methoxy	COC(C#N)NC(=O)c1ccccc1	CO[C](C#N)NC(=O)c1ccccc1 + [H]	371
acetoxy	CC(=O)OC(C#N)NC(=O)c1ccccc1	CC(=O)O[C](C#N)NC(=O)c1ccccc1 + [H]	386
bromo	N#CC(Br)NC(=O)c1ccccc1	N#C[C](Br)NC(=O)c1ccccc1 + [H]	377
ethynyl	C#CC(C#N)NC(=O)c1ccccc1	C#C[C](C#N)NC(=O)c1ccccc1 + [H]	330
phenyl	N#CC(NC(=O)c1ccccc1)c1ccccc1	N#C[C](NC(=O)c1ccccc1)c1ccccc1 + [H]	340
dimethylamino	CN(C)C(C#N)NC(=O)c1ccccc1	CN(C)[C](C#N)NC(=O)c1ccccc1 + [H]	354
carboxy	N#CC(NC(=O)c1ccccc1)C(=O)O	N#C[C](NC(=O)c1ccccc1)C(=O)O + [H]	355
hydroxy	N#CC(O)NC(=O)c1ccccc1	N#C[C](O)NC(=O)c1ccccc1 + [H]	348
tert-butyl	CC(C)(C)C(C#N)NC(=O)c1ccccc1	CC(C)(C)[C](C#N)NC(=O)c1ccccc1 + [H]	376
trifluoromethyl	N#CC(NC(=O)c1ccccc1)C(F)(F)F	N#C[C](NC(=O)c1ccccc1)C(F)(F)F + [H]	385
acetyl	CC(=O)C(C#N)NC(=O)c1ccccc1	CC(=O)[C](C#N)NC(=O)c1ccccc1 + [H]	323